Electron affinities of radicals (calculated, gas phase, 298.15 K, from a machine-learned potential, ±0.02 eV)

radical	anion	electron affinity (eV)
[CH2]C(=O)NCCCCc1ccccc1	[CH2-]C(=O)NCCCCc1ccccc1	1.741
CC(=O)[N]CCCCc1ccccc1	CC(=O)[N-]CCCCc1ccccc1	2.810
[CH2]C(=O)NCCCF	[CH2-]C(=O)NCCCF	1.644
CC(=O)[N]CCCF	CC(=O)[N-]CCCF	2.848
[CH2]C(=O)NCCCOC(C)=O	[CH2-]C(=O)NCCCOC(C)=O	1.701
CC(=O)[N]CCCOC(C)=O	CC(=O)[N-]CCCOC(C)=O	2.801
[CH2]C(=O)OCCCNC(C)=O	[CH2-]C(=O)OCCCNC(C)=O	2.273
[CH2]C(=O)NCCCOS(C)(=O)=O	[CH2-]C(=O)NCCCOS(C)(=O)=O	1.915
CC(=O)[N]CCCOS(C)(=O)=O	CC(=O)[N-]CCCOS(C)(=O)=O	3.231
[CH2]S(=O)(=O)OCCCNC(C)=O	[CH2-]S(=O)(=O)OCCCNC(C)=O	2.851
CC(=O)NCCCP([O])(=O)O	CC(=O)NCCCP(=O)([O-])O	4.661
[CH2]C(=O)NCCCS(C)(=O)=O	[CH2-]C(=O)NCCCS(C)(=O)=O	1.981
CC(=O)[N]CCCS(C)(=O)=O	CC(=O)[N-]CCCS(C)(=O)=O	3.220
CC(=O)NCC[CH]S(C)(=O)=O	CC(=O)NCC[CH-]S(C)(=O)=O	2.192
[CH2]S(=O)(=O)CCCNC(C)=O	[CH2-]S(=O)(=O)CCCNC(C)=O	2.679